Electron affinities of radicals (calculated, gas phase, 298.15 K, ±2 kJ/mol)

| radical | anion | electron affinity (kJ/mol) |
| --- | --- | --- |
| [C]#Cc1cnccc1O | [C-]#Cc1cnccc1O | 357.9 |
| C#Cc1cnccc1[O] | C#Cc1cnccc1[O-] | 307.9 |
| [C]#Cc1cnccc1S(C)(=O)=O | [C-]#Cc1cnccc1S(C)(=O)=O | 385.0 |
| C#Cc1cnccc1S([CH2])(=O)=O | C#Cc1cnccc1S([CH2-])(=O)=O | 264.3 |